Deprotonation enthalpies of CN1CCC(S(C)(=O)=O)CC1=O (computed, isolated molecules, 298.15 K, machine-learned potential, ±2 kJ/mol):

ion formed,atom,deprotonation enthalpy (kJ/mol)
CN1CCC(S(C)(=O)=O)[CH-]C1=O,C,1497.1
[CH2-]S(=O)(=O)C1CCN(C)C(=O)C1,C,1501.5
CN1CC[C-](S(C)(=O)=O)CC1=O,C,1510.9